Tautomers, calculated (isolated molecules, 298.15 K, ±3 kJ/mol)

tautomer A	tautomer B	ΔH (A to B) (kJ/mol)	ΔG (A to B) (kJ/mol)	B at equilibrium (%)
COc1ccc(CC(=O)C=CC(F)F)cc1	COc1ccc(C=C(O)C=CC(F)F)cc1	13	15	<1